Bonds broken and formed, computed (isolated molecules, 298.15 K, bond dissociation enthalpies in kJ/mol, ±1.8 kJ/mol)

N=CC[N+](=O)[O-] + S → O=[N+]([O-])CS + C=N; broken C-C in N=CC[N+](=O)[O-] 363.2, S-H in S 380.5; formed C-S in O=[N+]([O-])CS 301.7, C-H in C=N 401.1; ΔH 743.7 - 702.8 = 40.9 kJ/mol